# Vibrations (calculated, gas phase, harmonic)

## NCC/C(O)=C\CC(=O)O, C6H11NO3

Vibrational wavenumbers, cm⁻¹: 33, 46, 59, 99, 172, 232, 265, 306, 310, 410, 434, 464, 506, 589, 617, 627, 746, 789, 792, 839, 869, 898, 909, 958, 981, 1029, 1078, 1097, 1154, 1162, 1231, 1265, 1302, 1317, 1321, 1328, 1388, 1395, 1420, 1465, 1492, 1496, 1520, 1656, 1746, 1808, 3023, 3025, 3081, 3089, 3126, 3137, 3192, 3480, 3506, 3592, 3771
Zero-point energy: 111.0 kcal/mol
Entropy at 298.15 K (vibrations below 60 cm^-1 counted as 60): 431.2 J/(mol K)
Rotational constants (GHz): 2.731, 0.645, 0.579

## NCC/C(O)=C\CCl, C5H10ClNO

Vibrational wavenumbers, cm⁻¹: 32, 63, 124, 188, 246, 275, 306, 360, 414, 469, 551, 627, 673, 766, 818, 848, 876, 892, 955, 982, 1025, 1088, 1109, 1155, 1200, 1263, 1282, 1315, 1321, 1332, 1390, 1420, 1474, 1492, 1510, 1521, 1657, 1741, 3020, 3029, 3097, 3108, 3126, 3165, 3193, 3458, 3508, 3595
Zero-point energy: 95.9 kcal/mol
Entropy at 298.15 K (vibrations below 60 cm^-1 counted as 60): 396.3 J/(mol K)
Rotational constants (GHz): 3.000, 0.841, 0.721

## NCC/C(O)=C\Oc1ccccc1, C10H13NO2

Vibrational wavenumbers, cm⁻¹: 21, 43, 60, 101, 161, 207, 250, 270, 300, 320, 356, 420, 424, 464, 514, 582, 600, 629, 639, 704, 766, 773, 803, 823, 838, 847, 873, 907, 930, 978, 980, 996, 1015, 1029, 1043, 1090, 1097, 1134, 1158, 1170, 1186, 1250, 1273, 1300, 1318, 1326, 1329, 1354, 1392, 1419, 1472, 1483, 1491, 1520, 1529, 1638, 1650, 1656, 1769, 3018, 3023, 3090, 3122, 3183, 3187, 3190, 3204, 3210, 3214, 3498, 3509, 3591
Zero-point energy: 136.8 kcal/mol
Entropy at 298.15 K (vibrations below 60 cm^-1 counted as 60): 459.0 J/(mol K)
Rotational constants (GHz): 1.921, 0.341, 0.340

## NCC/C(O)=C/c1ccccc1, C10H13NO

Vibrational wavenumbers, cm⁻¹: 35, 59, 103, 117, 197, 244, 273, 306, 330, 355, 412, 443, 493, 546, 625, 627, 677, 705, 763, 811, 835, 838, 860, 870, 888, 930, 939, 981, 988, 1004, 1016, 1025, 1053, 1086, 1105, 1152, 1171, 1195, 1205, 1236, 1274, 1326, 1327, 1362, 1382, 1411, 1425, 1462, 1473, 1492, 1519, 1532, 1621, 1649, 1656, 1741, 3008, 3023, 3091, 3111, 3166, 3174, 3179, 3189, 3203, 3242, 3447, 3507, 3594
Zero-point energy: 134.5 kcal/mol
Entropy at 298.15 K (vibrations below 60 cm^-1 counted as 60): 435.1 J/(mol K)
Rotational constants (GHz): 2.901, 0.408, 0.366

## NCC/C(O)=C\c1ccccc1, C10H13NO

Vibrational wavenumbers, cm⁻¹: 36, 73, 87, 127, 194, 231, 259, 304, 359, 371, 414, 435, 477, 513, 622, 632, 643, 710, 749, 790, 804, 849, 859, 870, 892, 931, 935, 978, 987, 1001, 1017, 1028, 1050, 1090, 1099, 1153, 1170, 1199, 1203, 1261, 1306, 1314, 1324, 1328, 1355, 1390, 1420, 1475, 1477, 1496, 1520, 1536, 1621, 1651, 1655, 1734, 3012, 3024, 3091, 3119, 3168, 3174, 3178, 3189, 3195, 3207, 3477, 3507, 3593
Zero-point energy: 134.3 kcal/mol
Entropy at 298.15 K (vibrations below 60 cm^-1 counted as 60): 435.4 J/(mol K)
Rotational constants (GHz): 2.281, 0.444, 0.408

## Nc1ccc(/C=C(\O)C[SiH3])cc1, C9H13NOSi

Vibrational wavenumbers, cm⁻¹: 27, 46, 59, 97, 113, 170, 198, 270, 296, 320, 369, 408, 421, 466, 509, 521, 525, 556, 607, 634, 651, 675, 735, 755, 796, 810, 836, 849, 857, 882, 920, 943, 962, 965, 971, 980, 1033, 1091, 1143, 1145, 1162, 1199, 1213, 1232, 1306, 1316, 1343, 1363, 1397, 1443, 1466, 1557, 1622, 1656, 1674, 1715, 2246, 2253, 2271, 3040, 3107, 3165, 3168, 3181, 3182, 3187, 3567, 3669, 3765
Zero-point energy: 124.5 kcal/mol
Entropy at 298.15 K (vibrations below 60 cm^-1 counted as 60): 470.5 J/(mol K)
Rotational constants (GHz): 2.675, 0.315, 0.297